Distorted molecules, computed positions (nm), displacements from the relaxed shape (nm), forces (kJ/mol/nm, ±9) and work on the way back, half of force times distance (kJ/mol). Atoms in the order of the SMILES, hydrogens last

**CN(/C=C\S)CC(F)(F)F**

18
positions, displacements, forces, work
C -0.1759 -0.0727 -0.0236 -0.0029 -0.0029 0.0041 2494 720 -3790 12.4
N -0.0479 0.0077 -0.0168 0.0017 0.0006 0.0002 -635 -858 515 0.7
C -0.0730 0.1417 0.0250 0.0018 0.0006 0.0041 -386 -410 -364 1.2
C 0.0115 0.2428 0.0020 0.0014 0.0001 0.0004 24 742 280 -0.1
S 0.1674 0.2352 -0.0791 0.0017 0.0010 -0.0014 -375 -349 37 0.5
C 0.0545 -0.0573 0.0663 0.0033 -0.0006 0.0004 -1370 368 783 2.2
C 0.1287 -0.1660 -0.0039 -0.0005 -0.0016 0.0026 473 388 -633 1.3
F 0.0533 -0.2691 -0.0411 -0.0003 0.0002 0.0005 -317 -241 152 -0.1
F 0.2250 -0.2114 0.0739 -0.0007 -0.0007 0.0001 422 -483 699 -0.1
F 0.1887 -0.1222 -0.1145 0.0012 -0.0030 0.0032 63 275 -480 1.1
H -0.1522 -0.1693 -0.0746 0.0007 -0.0022 -0.0032 -342 789 622 2.0
H -0.2196 -0.0857 0.0671 0.0010 -0.0015 -0.0031 -1192 -436 2698 4.5
H -0.2397 -0.0145 -0.0909 0.0021 0.0021 0.0019 -120 -298 230 0.2
H -0.1730 0.1602 0.0659 -0.0020 -0.0012 -0.0009 439 98 -4 0.5
H -0.0146 0.3433 0.0369 0.0019 0.0022 0.0000 91 -475 -156 0.4
H 0.1437 0.1142 -0.1340 -0.0004 -0.0015 0.0023 118 188 35 0.1
H 0.0119 -0.1022 0.1591 0.0034 0.0009 0.0034 87 125 -472 0.6
H 0.1211 0.0209 0.1003 -0.0034 0.0035 0.0033 527 -142 -154 1.4

Sum of the work: 29.0 kJ/mol. Energy above the relaxed shape: 27.8 kJ/mol

**CC[C@@](O)(C#N)c1ccncc1**

22
positions, displacements, forces, work
C -0.0865 -0.0444 -0.2179 0.0133 0.0027 -0.0072 -7081 -6889 5942 77.8
C 0.0065 -0.1402 -0.1329 0.0051 -0.0054 0.0060 4689 5359 -7406 24.7
C 0.1015 -0.0662 -0.0424 0.0028 -0.0089 0.0070 142 4424 -6860 43.5
O 0.1857 -0.1468 0.0070 -0.0001 0.0080 0.0018 5698 -3125 4624 8.6
C 0.1841 0.0276 -0.1368 0.0075 -0.0095 -0.0037 -7002 -10956 6923 -13.0
N 0.2281 0.1105 -0.1865 -0.0091 -0.0001 0.0120 6394 11203 -7069 72.1
C 0.0380 0.0281 0.0412 0.0132 0.0101 -0.0188 -5807 763 7509 105.1
C -0.0308 -0.0418 0.1580 -0.0021 0.0122 -0.0085 -574 -1797 1909 18.5
C -0.1156 0.0110 0.2763 -0.0163 -0.0034 0.0118 4671 5289 -8758 98.7
N -0.1287 0.1581 0.2648 -0.0090 0.0116 0.0016 690 -3298 -295 22.5
C -0.0728 0.2127 0.1552 -0.0050 -0.0015 -0.0055 322 377 -784 -1.1
C 0.0020 0.1658 0.0422 -0.0027 0.0104 -0.0153 -8051 -13650 19942 212.7
H -0.1744 -0.0054 -0.1318 -0.0105 -0.0110 0.0084 2641 -240 -2613 23.5
H -0.0537 0.0182 -0.2830 -0.0032 -0.0086 -0.0092 2224 3970 -3514 4.5
H -0.1670 -0.1261 -0.2761 -0.0037 -0.0178 -0.0017 2377 2219 1206 25.2
H 0.0668 -0.1989 -0.2072 0.0051 -0.0078 0.0029 -557 51 1127 0.0
H -0.0492 -0.1841 -0.0747 -0.0005 0.0227 -0.0007 -5508 -5286 5228 60.4
H 0.2602 -0.0931 0.0531 0.0131 0.0181 -0.0119 -1823 -1622 -911 21.2
H -0.0135 -0.1579 0.1594 0.0013 0.0030 -0.0141 -315 2166 124 -2.2
H -0.1402 -0.0408 0.3580 0.0015 -0.0015 0.0097 -1184 -1677 2682 -13.4
H -0.0791 0.3183 0.1456 0.0053 -0.0028 -0.0153 -634 907 580 7.4
H 0.0329 0.1964 -0.0241 -0.0119 -0.0201 -0.0019 8686 11815 -19583 151.8

Sum of the work: 948.5 kJ/mol. Energy above the relaxed shape: 913.4 kJ/mol

**C=C[C@@H](O/C=C/C#CC)c1ccc([N+](=O)[O-])cc1**

31
positions, displacements, forces, work
C -0.1662 -0.2826 -0.2378 0.0095 0.0125 0.0070 -584 -13552 -6977 111.9
C -0.1788 -0.1756 -0.1898 0.0168 0.0020 -0.0039 -11728 7530 2895 96.6
C -0.0944 -0.1011 -0.1231 -0.0100 -0.0086 0.0096 7145 5942 -859 65.4
O -0.0933 0.0308 -0.2039 0.0046 -0.0042 -0.0092 86 205 1221 5.8
C 0.0136 0.1222 -0.1867 0.0058 0.0031 0.0002 -14400 -3100 -5590 47.1
C 0.1135 0.1040 -0.1334 -0.0095 0.0040 -0.0128 18400 -3940 10947 165.3
C 0.2319 0.2009 -0.1275 0.0050 0.0037 -0.0030 -358 1034 186 -0.7
C 0.3184 0.2902 -0.1155 0.0008 0.0131 0.0098 -7058 -7037 -300 50.4
C 0.4282 0.3613 -0.1199 0.0014 -0.0126 0.0067 3928 8324 -414 51.1
C -0.1094 -0.0803 0.0212 -0.0166 0.0026 0.0030 4692 -4957 -544 46.2
C -0.0257 -0.1850 0.0933 0.0032 -0.0063 -0.0034 -2774 2253 2526 15.8
C -0.0450 -0.1758 0.2354 -0.0057 -0.0005 0.0005 2128 -1021 -202 5.9
C -0.1179 -0.0615 0.2936 -0.0030 0.0130 0.0010 2277 -4511 -232 32.9
N -0.1214 -0.0743 0.4437 0.0054 -0.0044 0.0048 -2362 4935 -8183 36.9
O -0.1814 0.0196 0.4778 0.0145 0.0011 -0.0095 -2929 4306 4067 38.2
O -0.0757 -0.1570 0.5021 -0.0085 -0.0020 -0.0012 3939 -7096 5095 12.7
C -0.1835 0.0343 0.2249 -0.0039 0.0121 0.0076 11950 -14606 -8695 144.7
C -0.1668 0.0196 0.0812 0.0011 0.0023 0.0021 -3673 3977 1906 -4.6
H -0.2584 -0.3512 -0.2803 -0.0001 0.0039 -0.0007 2318 1947 1040 -3.3
H -0.0705 -0.3310 -0.2573 0.0054 0.0032 0.0025 59 63 329 -0.7
H -0.3012 -0.1368 -0.1766 -0.0056 0.0016 -0.0054 3192 -829 -419 8.5
H 0.0040 -0.1455 -0.1623 -0.0077 -0.0092 -0.0010 -368 627 1684 2.3
H -0.0040 0.2027 -0.2364 0.0065 -0.0065 0.0072 -1422 4650 -3015 30.6
H 0.1432 0.0050 -0.0621 0.0030 -0.0062 -0.0005 -1077 2516 -2159 8.9
H 0.4315 0.4393 -0.0349 0.0062 0.0038 0.0020 -16 -1118 -694 2.9
H 0.4146 0.4429 -0.2078 -0.0043 0.0032 0.0052 780 -1855 1341 1.2
H 0.5260 0.3197 -0.1192 0.0030 -0.0035 0.0123 501 -759 -381 0.3
H 0.0341 -0.2621 0.0421 0.0046 -0.0055 -0.0073 -514 532 318 3.8
H 0.0163 -0.2568 0.3131 0.0067 -0.0087 0.0154 -2028 2585 -2250 35.4
H -0.2324 0.0943 0.2534 0.0044 -0.0047 -0.0134 -11091 14006 7077 104.7
H -0.2263 0.0972 0.0242 -0.0101 0.0050 0.0062 984 -1052 280 6.7

Sum of the work: 1122.8 kJ/mol. Energy above the relaxed shape: 1054.2 kJ/mol